# Vibrations of CN(C)c1ccc2nc(N(C)C)[nH]c2c1, C11H16N4 (computed, isolated molecules, harmonic)

Harmonic vibrations (cm^-1): 29, 53, 75, 125, 134, 179, 191, 202, 233, 243, 267, 296, 314, 329, 366, 374, 397, 434, 445, 482, 500, 569, 586, 654, 671, 737, 748, 765, 827, 838, 855, 934, 949, 960, 990, 1034, 1079, 1084, 1122, 1127, 1143, 1150, 1178, 1179, 1201, 1236, 1246, 1272, 1280, 1315, 1343, 1367, 1376, 1444, 1449, 1458, 1474, 1475, 1493, 1494, 1500, 1502, 1506, 1509, 1512, 1518, 1521, 1540, 1617, 1640, 1681, 2946, 2963, 2993, 3007, 3080, 3087, 3096, 3104, 3128, 3135, 3154, 3168, 3192, 3208, 3212, 3692
Zero-point energy: 165.8 kcal/mol
Entropy at 298.15 K (vibrations below 60 cm^-1 counted as 60): 499.6 J/(mol K)
Rotational constants (GHz): 1.822, 0.287, 0.254